Vibrations, computed (gas phase, harmonic)

Oc1onnc1/N=C\[C@H]1CCCSCC1, C9H13N3O2S:

Frequencies (harmonic, cm-1): 32, 43, 61, 104, 124, 146, 174, 228, 252, 275, 282, 297, 306, 349, 393, 464, 489, 526, 565, 579, 642, 650, 660, 701, 714, 751, 765, 792, 831, 863, 879, 926, 954, 959, 993, 1040, 1058, 1096, 1099, 1136, 1155, 1192, 1202, 1229, 1242, 1258, 1277, 1312, 1323, 1331, 1338, 1348, 1372, 1391, 1408, 1437, 1465, 1467, 1478, 1487, 1491, 1505, 1541, 1629, 1692, 3014, 3035, 3038, 3045, 3051, 3054, 3068, 3077, 3089, 3102, 3107, 3111, 3712
Zero-point energy: 588 kJ/mol
Entropy at 298.15 K (vibrations below 60 cm^-1 counted as 60): 496.6 J/(mol K)
Rotational constants (GHz): 1.392, 0.248, 0.225

Oc1scc(C(F)F)c1Oc1ncncc1OC(F)(F)F, C10H5F5N2O3S:

Frequencies (harmonic, cm-1): 13, 28, 37, 56, 61, 77, 100, 136, 160, 172, 186, 216, 270, 293, 319, 330, 358, 386, 422, 424, 470, 477, 522, 532, 565, 570, 597, 620, 630, 649, 666, 688, 719, 732, 744, 786, 797, 834, 885, 900, 937, 946, 962, 991, 1050, 1099, 1157, 1160, 1199, 1222, 1226, 1246, 1258, 1279, 1310, 1325, 1366, 1381, 1396, 1429, 1449, 1487, 1517, 1562, 1618, 1636, 1640, 3104, 3207, 3222, 3266, 3479
Zero-point energy: 410 kJ/mol
Entropy at 298.15 K (vibrations below 60 cm^-1 counted as 60): 577.0 J/(mol K)
Rotational constants (GHz): 0.429, 0.192, 0.145

Oc1scc(OC[C@H]2CCS[C@H]3CCNC[C@H]23)c1F, C13H18FNO2S2:

Frequencies (harmonic, cm-1): 21, 24, 39, 61, 102, 110, 142, 174, 181, 226, 251, 253, 255, 278, 282, 309, 317, 339, 355, 374, 391, 441, 466, 491, 508, 512, 526, 563, 596, 643, 652, 687, 691, 730, 757, 807, 833, 845, 888, 894, 911, 937, 945, 956, 985, 1001, 1017, 1048, 1062, 1081, 1093, 1112, 1142, 1155, 1157, 1177, 1183, 1195, 1206, 1232, 1237, 1253, 1257, 1278, 1291, 1317, 1320, 1349, 1358, 1365, 1372, 1375, 1380, 1390, 1395, 1406, 1425, 1482, 1486, 1494, 1497, 1498, 1500, 1504, 1520, 1574, 1674, 2980, 3002, 3014, 3019, 3026, 3027, 3030, 3048, 3050, 3054, 3077, 3078, 3093, 3096, 3110, 3274, 3507, 3811
Zero-point energy: 795 kJ/mol
Entropy at 298.15 K (vibrations below 60 cm^-1 counted as 60): 572.3 J/(mol K)
Rotational constants (GHz): 0.689, 0.125, 0.117

Oc1scc(OC[C@H]2CCS[C@H]3CCNC[C@@H]23)c1F, C13H18FNO2S2:

Frequencies (harmonic, cm-1): 20, 26, 48, 92, 106, 135, 159, 179, 210, 248, 254, 258, 279, 290, 297, 303, 310, 330, 360, 371, 426, 432, 488, 500, 512, 522, 532, 582, 634, 653, 686, 699, 718, 723, 745, 784, 798, 854, 863, 886, 920, 931, 937, 943, 956, 987, 1008, 1019, 1046, 1056, 1093, 1121, 1131, 1155, 1156, 1167, 1188, 1202, 1208, 1247, 1254, 1258, 1272, 1287, 1307, 1323, 1327, 1349, 1358, 1366, 1373, 1377, 1387, 1394, 1398, 1415, 1425, 1476, 1481, 1483, 1489, 1497, 1498, 1504, 1539, 1574, 1674, 2990, 3006, 3009, 3015, 3018, 3020, 3027, 3046, 3054, 3066, 3067, 3075, 3087, 3123, 3126, 3274, 3539, 3811
Zero-point energy: 797 kJ/mol
Entropy at 298.15 K (vibrations below 60 cm^-1 counted as 60): 558.7 J/(mol K)
Rotational constants (GHz): 0.561, 0.192, 0.186

Oc1scc(OC[C@H]2CCS[C@@H]3CCNC[C@H]23)c1F, C13H18FNO2S2:

Frequencies (harmonic, cm-1): 23, 25, 35, 61, 105, 133, 141, 163, 182, 193, 238, 256, 256, 273, 280, 287, 310, 331, 366, 393, 438, 458, 485, 507, 511, 520, 528, 561, 606, 641, 651, 687, 692, 724, 734, 819, 825, 837, 885, 889, 910, 939, 954, 968, 979, 1024, 1044, 1052, 1070, 1089, 1103, 1116, 1127, 1155, 1161, 1178, 1193, 1203, 1208, 1231, 1241, 1253, 1258, 1276, 1289, 1319, 1326, 1335, 1345, 1349, 1368, 1373, 1380, 1392, 1409, 1421, 1433, 1477, 1486, 1494, 1498, 1502, 1508, 1513, 1516, 1575, 1674, 2960, 2964, 2990, 2997, 3018, 3036, 3040, 3048, 3057, 3062, 3068, 3087, 3090, 3093, 3111, 3274, 3538, 3811
Zero-point energy: 796 kJ/mol
Entropy at 298.15 K (vibrations below 60 cm^-1 counted as 60): 571.5 J/(mol K)
Rotational constants (GHz): 0.752, 0.123, 0.111

Oc1snnc1C(F)(F)F, C3HF3N2OS:

Frequencies (harmonic, cm-1): 30, 121, 195, 250, 304, 355, 418, 443, 456, 537, 554, 579, 579, 673, 730, 741, 833, 923, 1140, 1164, 1223, 1270, 1328, 1372, 1479, 1581, 3785
Zero-point energy: 138 kJ/mol
Entropy at 298.15 K (vibrations below 60 cm^-1 counted as 60): 381.3 J/(mol K)
Rotational constants (GHz): 2.153, 0.907, 0.717